**Calculated enthalpies of homolysis of COc1c[nH]c(S(=O)(=O)NC2CC3CCCCOC3N2)c1 (isolated molecules, 298.15 K, ±0.7 kcal/mol)**

bond: radicals formed | enthalpy of homolysis (kcal/mol)
- C-O: [CH3] (methyl radical) + [O]c1c[nH]c(S(=O)(=O)NC2CC3CCCCOC3N2)c1 | 60.4
- N-S: COc1c[nH]c([S](=O)=O)c1 + [NH]C1CC2CCCCOC2N1 | 78.5
- C-N: COc1c[nH]c(S([NH])(=O)=O)c1 + [CH]1CC2CCCCOC2N1 | 87.8
- N-H: COC1=C[N]C(S(=O)(=O)NC2CC3CCCCOC3N2)=C1 + [H] (hydrogen atom) | 90.6
- C-H: COc1c[nH]c(S(=O)(=O)NC2CC3CCCCO[C]3N2)c1 + [H] (hydrogen atom) | 91.9
- C-S: COc1c[c][nH]c1 + O=[S](=O)NC1CC2CCCCOC2N1 | 93.6
- C-H: COc1c[nH]c(S(=O)(=O)N[C]2CC3CCCCOC3N2)c1 + [H] (hydrogen atom) | 94.2
- C-H: COc1c[nH]c(S(=O)(=O)NC2CC3CCC[CH]OC3N2)c1 + [H] (hydrogen atom) | 94.9
- C-H: [CH2]Oc1c[nH]c(S(=O)(=O)NC2CC3CCCCOC3N2)c1 + [H] (hydrogen atom) | 96.4
- C-H: COc1c[nH]c(S(=O)(=O)NC2C[C]3CCCCOC3N2)c1 + [H] (hydrogen atom) | 97.1
- C-H: COc1c[nH]c(S(=O)(=O)NC2CC3CC[CH]COC3N2)c1 + [H] (hydrogen atom) | 97.5
- C-H: COc1c[nH]c(S(=O)(=O)NC2CC3[CH]CCCOC3N2)c1 + [H] (hydrogen atom) | 97.7
- C-H: COc1c[nH]c(S(=O)(=O)NC2CC3C[CH]CCOC3N2)c1 + [H] (hydrogen atom) | 98.0
- C-H: COc1c[nH]c(S(=O)(=O)NC2[CH]C3CCCCOC3N2)c1 + [H] (hydrogen atom) | 100.2
- N-H: COc1c[nH]c(S(=O)(=O)NC2CC3CCCCOC3[N]2)c1 + [H] (hydrogen atom) | 102.1
- C-O: C[O] (methoxy radical) + O=S(=O)(NC1CC2CCCCOC2N1)c1c[c]c[nH]1 | 105.0
- N-H: COc1c[nH]c(S(=O)(=O)[N]C2CC3CCCCOC3N2)c1 + [H] (hydrogen atom) | 105.6
- C-H: COc1[c][nH]c(S(=O)(=O)NC2CC3CCCCOC3N2)c1 + [H] (hydrogen atom) | 120.7
- C-H: COc1[c]c(S(=O)(=O)NC2CC3CCCCOC3N2)[nH]c1 + [H] (hydrogen atom) | 121.5